Computed reaction thermochemistry (gas phase, 298.15 K, ±0.6 to 1.2 kcal/mol):

reaction                                                                                                           ΔH (kcal/mol)  ΔG (kcal/mol)
CC(=O)Cc1nn[nH]n1 + CN → CN=C(C)Cc1nn[nH]n1 + O                                                                    -0.8           0.1
CC(=O)Cc1nnno1 + CN → CN=C(C)Cc1nnno1 + O                                                                          -2.4           -1.3
CC(=O)Cn1cccn1 + O → CC(O)(O)Cn1cccn1                                                                              -9.5           2.8
CC(=O)N(B(O)O)C1(P(C)C)NCCC2(S(C)(=O)=O)CNCNC12 + ClCl → CC(=O)N(B(O)O)C1(P(C)C)NCC(Cl)C2(S(C)(=O)=O)CNCNC12 + Cl  -22.9          -20.8